**Heats of reaction, computed (isolated molecules, 298.15 K, ±3 to 6 kJ/mol)**

reaction: type | reaction enthalpy (kJ/mol)
COC(=O)c1cc(C(C)(C)C(O)c2nnon2)co1 + C → COC=O + Cc1cc(C(C)(C)C(O)c2nnon2)co1: exchange of groups with methane | 23
COC(=O)c1cc(C(C)(C)C(O)c2nnon2)co1 + ClCl → COC(=O)c1cc(C(C)(C)C(O)c2nnon2)c(Cl)o1 + Cl: chlorination of the aromatic ring | -106
COC(=O)c1cc(C(C)(C)C(O)c2nnon2)co1 + ClCl → COC(=O)c1occ(C(C)(C)C(O)c2nnon2)c1Cl + Cl: chlorination of the aromatic ring | -98
COC(=O)c1cc(C(C)(C)C(O)c2nnon2)co1 + O[N+](=O)[O-] → COC(=O)c1cc(C(C)(C)C(O)c2nnon2)c([N+](=O)[O-])o1 + O: nitration of the aromatic ring with nitric acid | -85
COC(=O)c1cc(C(C)(C)C(O)c2nnon2)co1 + O[N+](=O)[O-] → COC(=O)c1occ(C(C)(C)C(O)c2nnon2)c1[N+](=O)[O-] + O: nitration of the aromatic ring with nitric acid | -81
COC(=O)c1cc(C(C)(C)C(O)c2nnon2)co1 + C → COC(=O)c1cc(C(C)(C)C)co1 + OCc1nnon1: exchange of groups with methane | 28
COC(=O)c1cc(C(C)(C)C(O)c2nnon2)co1 → COC(=O)c1cc(C(C)(C)C(=O)c2nnon2)co1 + [H][H]: loss of hydrogen from the alcohol | 86
COC(=O)c1cc(C(C)(C)C(O)c2nnon2)co1 + ClCl → CC(C)(c1coc(C(=O)OCCl)c1)C(O)c1nnon1 + Cl: chlorination of a saturated carbon | -116
COC(=O)c1cc(CO)cc2cnnc(C=Nc3cncnn3)c12 + O → CO + O=C(O)c1cc(CO)cc2cnnc(C=Nc3cncnn3)c12: hydrolysis of the C(=O)-O bond | 23
COC(=O)c1cc(CO)cc2cnnc(C=Nc3cncnn3)c12 + ClCl → COC(=O)c1cc(CO)cc2c(Cl)nnc(C=Nc3cncnn3)c12 + Cl: chlorination of the aromatic ring | -121
COC(=O)c1cc(CO)cc2cnnc(C=Nc3cncnn3)c12 + ClCl → COC(=O)c1c(Cl)c(CO)cc2cnnc(C=Nc3cncnn3)c12 + Cl: chlorination of the aromatic ring | -105
COC(=O)c1cc(CO)cc2cnnc(C=Nc3cncnn3)c12 + C → CO + COC(=O)c1cc(C)cc2cnnc(C=Nc3cncnn3)c12: exchange of groups with methane | 20
COC(=O)c1cc(CO)cc2cnnc(C=Nc3cncnn3)c12 + ClCl → COC(=O)c1cc(C(O)Cl)cc2cnnc(C=Nc3cncnn3)c12 + Cl: chlorination of a saturated carbon | -134
COC(=O)c1cc(CO)cc2cnnc(C=Nc3cncnn3)c12 + O[N+](=O)[O-] → COC(=O)c1cc(CO)cc2cnnc(C=Nc3cnc([N+](=O)[O-])nn3)c12 + O: nitration of the aromatic ring with nitric acid | -92
COC(=O)c1cc(CO)cc2cnnc(C=Nc3cncnn3)c12 → COC(=O)c1cc(C=O)cc2cnnc(C=Nc3cncnn3)c12 + [H][H]: loss of hydrogen from the alcohol | 69
COC(=O)c1cc(CO)cc2cnnc(C=Nc3cncnn3)c12 + ClCl → O=C(OCCl)c1cc(CO)cc2cnnc(C=Nc3cncnn3)c12 + Cl: chlorination of a saturated carbon | -111
COC(=O)c1cc(F)cc(O)c1[Si](C)(C)C + ClCl → C[Si](C)(C)c1c(O)cc(F)cc1C(=O)OCCl + Cl: chlorination of a saturated carbon | -118
COC(=O)c1cc(F)cc(O)c1[Si](C)(C)C + ClCl → COC(=O)c1cc(F)cc(O)c1[Si](C)(C)CCl + Cl: chlorination of a saturated carbon | -118
COC(=O)c1cc(F)cc(O)c1[Si](C)(C)C + C → COC=O + Cc1cc(F)cc(O)c1[Si](C)(C)C: exchange of groups with methane | 32
COC(=O)c1cc(F)cc(O)c1[Si](C)(C)C + O[N+](=O)[O-] → COC(=O)c1cc(F)c([N+](=O)[O-])c(O)c1[Si](C)(C)C + O: nitration of the aromatic ring with nitric acid | -107
COC(=O)c1cc(F)cc(O)c1[Si](C)(C)C + ClCl → COC(=O)c1cc(F)c(Cl)c(O)c1[Si](C)(C)C + Cl: chlorination of the aromatic ring | -119
COC(=O)c1cc(F)cc(O)c1[Si](C)(C)C + O[N+](=O)[O-] → COC(=O)c1c([N+](=O)[O-])c(F)cc(O)c1[Si](C)(C)C + O: nitration of the aromatic ring with nitric acid | -94
COC(=O)c1cc(F)cc(O)c1[Si](C)(C)C + ClCl → COC(=O)c1c(Cl)c(F)cc(O)c1[Si](C)(C)C + Cl: chlorination of the aromatic ring | -104
COC(=O)c1cc(F)cc(O)c1[Si](C)(C)C + O → CO + C[Si](C)(C)c1c(O)cc(F)cc1C(=O)O: hydrolysis of the C(=O)-O bond | 23
COC(=O)c1cc(F)cnc1CCC12CCCC1NCO2 + O → CO + O=C(O)c1cc(F)cnc1CCC12CCCC1NCO2: hydrolysis of the C(=O)-O bond | 27
COC(=O)c1cc(F)cnc1CCC12CCCC1NCO2 + ClCl → COC(=O)c1cc(F)c(Cl)nc1CCC12CCCC1NCO2 + Cl: chlorination of the aromatic ring | -123
COC(=O)c1cc(F)cnc1CCC12CCCC1NCO2 + C → CC12CCCC1NCO2 + CCc1ncc(F)cc1C(=O)OC: exchange of groups with methane | 17
COC(=O)c1cc(F)cnc1CCC12CCCC1NCO2 + C → CCC12CCCC1NCO2 + COC(=O)c1cc(F)cnc1C: exchange of groups with methane | 18
COC(=O)c1cc(F)cnc1CCC12CCCC1NCO2 + ClCl → COC(=O)c1cc(F)cnc1CCC12CCCC1(Cl)NCO2 + Cl: chlorination of a saturated carbon | -132
COC(=O)c1cc(F)cnc1CCC12CCCC1NCO2 + ClCl → COC(=O)c1c(CCC23CCCC2NCO3)ncc(F)c1Cl + Cl: chlorination of the aromatic ring | -97
COC(=O)c1cc(F)cnc1CCC12CCCC1NCO2 + O[N+](=O)[O-] → COC(=O)c1cc(F)c([N+](=O)[O-])nc1CCC12CCCC1NCO2 + O: nitration of the aromatic ring with nitric acid | -90
COC(=O)c1cc(F)cnc1CCC12CCCC1NCO2 + O[N+](=O)[O-] → COC(=O)c1c(CCC23CCCC2NCO3)ncc(F)c1[N+](=O)[O-] + O: nitration of the aromatic ring with nitric acid | -76
COC(=O)c1cc(NN)c(C(=O)Nc2cc(O)c(F)cn2)c(F)n1 + ClCl → NNc1cc(C(=O)OCCl)nc(F)c1C(=O)Nc1cc(O)c(F)cn1 + Cl: chlorination of a saturated carbon | -113
COC(=O)c1cc(NN)c(C(=O)Nc2cc(O)c(F)cn2)c(F)n1 + C → COC=O + Cc1cc(NN)c(C(=O)Nc2cc(O)c(F)cn2)c(F)n1: exchange of groups with methane | 17
COC(=O)c1cc(NN)c(C(=O)Nc2cc(O)c(F)cn2)c(F)n1 + O → COC(=O)c1cc(NN)c(C(=O)O)c(F)n1 + Nc1cc(O)c(F)cn1: hydrolysis of the C(=O)-N bond | 20
COC(=O)c1cc(NN)c(C(=O)Nc2cc(O)c(F)cn2)c(F)n1 + O → CO + NNc1cc(C(=O)O)nc(F)c1C(=O)Nc1cc(O)c(F)cn1: hydrolysis of the C(=O)-O bond | 26
COC(=O)c1cc(NN)c(C(=O)Nc2cc(O)c(F)cn2)c(F)n1 + C → COC(=O)c1cc(NN)c(C)c(F)n1 + O=CNc1cc(O)c(F)cn1: exchange of groups with methane | 41
COC(=O)c1cc(NN)c(C(=O)Nc2cc(O)c(F)cn2)c(F)n1 + O[N+](=O)[O-] → COC(=O)c1cc(NN)c(C(=O)Nc2ncc(F)c(O)c2[N+](=O)[O-])c(F)n1 + O: nitration of the aromatic ring with nitric acid | -95
COC(=O)c1cc(NN)c(C(=O)Nc2cc(O)c(F)cn2)c(F)n1 + ClCl → COC(=O)c1nc(F)c(C(=O)Nc2cc(O)c(F)cn2)c(NN)c1Cl + Cl: chlorination of the aromatic ring | -70
COC(=O)c1cc(NN)c(C(=O)Nc2cc(O)c(F)cn2)c(F)n1 + O[N+](=O)[O-] → COC(=O)c1nc(F)c(C(=O)Nc2cc(O)c(F)cn2)c(NN)c1[N+](=O)[O-] + O: nitration of the aromatic ring with nitric acid | -69
COC(=O)c1cc(NN)c(N=Cc2nnco2)nn1 + O[N+](=O)[O-] → COC(=O)c1cc(NN)c(N=Cc2nnc([N+](=O)[O-])o2)nn1 + O: nitration of the aromatic ring with nitric acid | -63
COC(=O)c1cc(NN)c(N=Cc2nnco2)nn1 + C → COC=O + Cc1cc(NN)c(N=Cc2nnco2)nn1: exchange of groups with methane | 20
COC(=O)c1cc(NN)c(N=Cc2nnco2)nn1 + ClCl → COC(=O)c1cc(NN)c(N=Cc2nnc(Cl)o2)nn1 + Cl: chlorination of the aromatic ring | -102
COC(=O)c1cc(NN)c(N=Cc2nnco2)nn1 + O[N+](=O)[O-] → COC(=O)c1nnc(N=Cc2nnco2)c(NN)c1[N+](=O)[O-] + O: nitration of the aromatic ring with nitric acid | -73
COC(=O)c1cc(NN)c(N=Cc2nnco2)nn1 + C → C=Nc1nnc(C(=O)OC)cc1NN + Cc1nnco1: exchange of groups with methane | 18
COC(=O)c1cc(NN)c(N=Cc2nnco2)nn1 + O → CO + NNc1cc(C(=O)O)nnc1N=Cc1nnco1: hydrolysis of the C(=O)-O bond | 5
COC(=O)c1cc(NN)c(N=Cc2nnco2)nn1 + ClCl → COC(=O)c1nnc(N=Cc2nnco2)c(NN)c1Cl + Cl: chlorination of the aromatic ring | -82
COC(=O)c1cc(NN)c(N=Cc2nnco2)nn1 + [H][H] → COC(=O)c1cc(NN)c(NCc2nnco2)nn1: hydrogenation of the C=N bond | -108
COC(=O)c1cc2cc(CCC#N)cc(N)c2cn1 + O → COC(=O)c1cc2cc(CCC(N)=O)cc(N)c2cn1: addition of water to the C≡N bond | -76
COC(=O)c1cc2cc(CCC#N)cc(N)c2cn1 + ClCl → COC(=O)c1cc2cc(C(Cl)CC#N)cc(N)c2cn1 + Cl: chlorination of a saturated carbon | -114
COC(=O)c1cc2cc(CCC#N)cc(N)c2cn1 + ClCl → COC(=O)c1cc2cc(CCC#N)c(Cl)c(N)c2cn1 + Cl: chlorination of the aromatic ring | -124
COC(=O)c1cc2cc(CCC#N)cc(N)c2cn1 + C → CC#N + CCc1cc(N)c2cnc(C(=O)OC)cc2c1: exchange of groups with methane | 9
COC(=O)c1cc2cc(CCC#N)cc(N)c2cn1 + ClCl → COC(=O)c1ncc2c(N)cc(CCC#N)cc2c1Cl + Cl: chlorination of the aromatic ring | -101
COC(=O)c1cc2cc(CCC#N)cc(N)c2cn1 + ClCl → N#CCCc1cc(N)c2cnc(C(=O)OCCl)cc2c1 + Cl: chlorination of a saturated carbon | -118
COC(=O)c1cc2cc(CCC#N)cc(N)c2cn1 + C → C#N + CCCc1cc(N)c2cnc(C(=O)OC)cc2c1: exchange of groups with methane | 41
COC(=O)c1cc2cc(CCC#N)cc(N)c2cn1 + O[N+](=O)[O-] → COC(=O)c1ncc2c(N)cc(CCC#N)cc2c1[N+](=O)[O-] + O: nitration of the aromatic ring with nitric acid | -89
COC(=O)c1cc2ccccc2cc1Cl + O → CO + O=C(O)c1cc2ccccc2cc1Cl: hydrolysis of the C(=O)-O bond | 21
COC(=O)c1cc2ccccc2cc1Cl + O[N+](=O)[O-] → COC(=O)c1cc2ccc([N+](=O)[O-])cc2cc1Cl + O: nitration of the aromatic ring with nitric acid | -124
COC(=O)c1cc2ccccc2cc1Cl + ClCl → O=C(OCCl)c1cc2ccccc2cc1Cl + Cl: chlorination of a saturated carbon | -117
COC(=O)c1cc2ccccc2cc1Cl + ClCl → COC(=O)c1cc2cc(Cl)ccc2cc1Cl + Cl: chlorination of the aromatic ring | -121
COC(=O)c1cc2ccccc2cc1Cl + O[N+](=O)[O-] → COC(=O)c1cc2cc([N+](=O)[O-])ccc2cc1Cl + O: nitration of the aromatic ring with nitric acid | -125
COC(=O)c1cc2ccccc2cc1Cl + ClCl → COC(=O)c1cc2ccc(Cl)cc2cc1Cl + Cl: chlorination of the aromatic ring | -122
COC(=O)c1cc2ccccc2cc1Cl + C → COC=O + Cc1cc2ccccc2cc1Cl: exchange of groups with methane | 15
COC(=O)c1cc2nn[nH]c2nc1Cl + O[N+](=O)[O-] → COC(=O)c1c(Cl)nc2[nH]nnc2c1[N+](=O)[O-] + O: nitration of the aromatic ring with nitric acid | -79
COC(=O)c1cc2nn[nH]c2nc1Cl + ClCl → O=C(OCCl)c1cc2nn[nH]c2nc1Cl + Cl: chlorination of a saturated carbon | -114
COC(=O)c1cc2nn[nH]c2nc1Cl + C → COC=O + Cc1cc2nn[nH]c2nc1Cl: exchange of groups with methane | 11
COC(=O)c1cc2nn[nH]c2nc1Cl + ClCl → COC(=O)c1c(Cl)nc2[nH]nnc2c1Cl + Cl: chlorination of the aromatic ring | -107
COC(=O)c1cc2nn[nH]c2nc1Cl + O → CO + O=C(O)c1cc2nn[nH]c2nc1Cl: hydrolysis of the C(=O)-O bond | 23
COC(=O)c1cc[nH]c1 + O → CO + O=C(O)c1cc[nH]c1: hydrolysis of the C(=O)-O bond | 19
COC(=O)c1cc[nH]c1 + ClCl → COC(=O)c1cc[nH]c1Cl + Cl: chlorination of the aromatic ring | -106
COC(=O)c1cc[nH]c1 + ClCl → COC(=O)c1c[nH]c(Cl)c1 + Cl: chlorination of the aromatic ring | -111
COC(=O)c1cc[nH]c1 + O[N+](=O)[O-] → COC(=O)c1c[nH]cc1[N+](=O)[O-] + O: nitration of the aromatic ring with nitric acid | -99
COC(=O)c1cc[nH]c1 + ClCl → O=C(OCCl)c1cc[nH]c1 + Cl: chlorination of a saturated carbon | -115
COC(=O)c1cc[nH]c1 + C → COC=O + Cc1cc[nH]c1: exchange of groups with methane | 51
COC(=O)c1cc[nH]c1 + O[N+](=O)[O-] → COC(=O)c1cc[nH]c1[N+](=O)[O-] + O: nitration of the aromatic ring with nitric acid | -99
COC(=O)c1ccc(C(=O)C2CC(Cl)(OC(C)Br)CN2)cc1 + O[N+](=O)[O-] → COC(=O)c1ccc(C(=O)C2CC(Cl)(OC(C)Br)CN2)cc1[N+](=O)[O-] + O: nitration of the aromatic ring with nitric acid | -90
COC(=O)c1ccc(C(=O)C2CC(Cl)(OC(C)Br)CN2)cc1 + O[N+](=O)[O-] → COC(=O)c1ccc(C(=O)C2CC(Cl)(OC(C)Br)CN2)c([N+](=O)[O-])c1 + O: nitration of the aromatic ring with nitric acid | -114
COC(=O)c1ccc(C(=O)C2CC(Cl)(OC(C)Br)CN2)cc1 + N → COC(=O)c1ccc(C(=O)C2CC(Cl)(OC(C)N)CN2)cc1 + Br: exchange of bromine for amino | 6
COC(=O)c1ccc(C(=O)C2CC(Cl)(OC(C)Br)CN2)cc1 + ClCl → COC(=O)c1ccc(C(=O)C2NCC(Cl)(OC(C)Br)C2Cl)cc1 + Cl: chlorination of a saturated carbon | -107
COC(=O)c1ccc(C(=O)C2CC(Cl)(OC(C)Br)CN2)cc1 + O → COC(=O)c1ccc(C(=O)C2CC(O)(OC(C)Br)CN2)cc1 + Cl: exchange of chlorine for hydroxyl | 1
COC(=O)c1ccc(C(=O)C2CC(Cl)(OC(C)Br)CN2)cc1 → COC(=O)c1ccc(C(=O)C2CC(OC(C)Br)=CN2)cc1 + Cl: loss of hydrogen chloride | 63
COC(=O)c1ccc(C(=O)C2CC(Cl)(OC(C)Br)CN2)cc1 → COC(=O)c1ccc(C(=O)C2C=C(OC(C)Br)CN2)cc1 + Cl: loss of hydrogen chloride | 62
COC(=O)c1ccc(C(=O)C2CC(Cl)(OC(C)Br)CN2)cc1 + [H][H] → COC(=O)c1ccc(C(O)C2CC(Cl)(OC(C)Br)CN2)cc1: hydrogenation of the C=O bond | -57
COC(=O)c1ccc(Cc2cc(C)[nH]c2OCC(C)=O)cc1 + ClCl → COC(=O)c1ccc(Cc2cc(C)[nH]c2OC(Cl)C(C)=O)cc1 + Cl: chlorination of a saturated carbon | -112
COC(=O)c1ccc(Cc2cc(C)[nH]c2OCC(C)=O)cc1 + C → CC(C)=O + COC(=O)c1ccc(Cc2cc(C)[nH]c2OC)cc1: exchange of groups with methane | 27
COC(=O)c1ccc(Cc2cc(C)[nH]c2OCC(C)=O)cc1 + CO → COC(=O)c1ccc(Cc2cc(C)[nH]c2OCC(C)(O)OC)cc1: addition of methanol to the carbonyl group | -41
COC(=O)c1ccc(Cc2cc(C)[nH]c2OCC(C)=O)cc1 + ClCl → COC(=O)c1ccc(Cc2cc(C)[nH]c2OCC(C)=O)c(Cl)c1 + Cl: chlorination of the aromatic ring | -119
COC(=O)c1ccc(Cc2cc(C)[nH]c2OCC(C)=O)cc1 + O → COC(=O)c1ccc(Cc2cc(C)[nH]c2OCC(C)(O)O)cc1: hydration of the carbonyl group | -32
COC(=O)c1ccc(Cc2cc(C)[nH]c2OCC(C)=O)cc1 + NO → COC(=O)c1ccc(Cc2cc(C)[nH]c2OCC(C)=NO)cc1 + O: oxime formation | -32
COC(=O)c1ccc(Cc2cc(C)[nH]c2OCC(C)=O)cc1 + ClCl → COC(=O)c1ccc(C(Cl)c2cc(C)[nH]c2OCC(C)=O)cc1 + Cl: chlorination of a saturated carbon | -119
COC(=O)c1ccc(Cc2cc(C)[nH]c2OCC(C)=O)cc1 + O → CC(=O)COc1[nH]c(C)cc1Cc1ccc(C(=O)O)cc1 + CO: hydrolysis of the C(=O)-O bond | 28